# Vibrations of C[C@]1(Cl)NCC[C@@H]1B(O)O, C5H11BClNO2 (calculated, isolated molecules, harmonic)

Vibrational wavenumbers, cm⁻¹: 72, 110, 150, 156, 204, 251, 259, 293, 332, 368, 406, 498, 538, 563, 633, 678, 722, 771, 797, 818, 864, 918, 930, 961, 1018, 1039, 1053, 1088, 1093, 1135, 1193, 1199, 1240, 1259, 1277, 1282, 1316, 1368, 1385, 1424, 1450, 1466, 1498, 1502, 1508, 1534, 3052, 3052, 3074, 3087, 3102, 3127, 3132, 3147, 3557, 3666, 3902
Zero-point energy: 109.4 kcal/mol
Entropy at 298.15 K (vibrations below 60 cm^-1 counted as 60): 413.3 J/(mol K)
Rotational constants (GHz): 1.765, 0.851, 0.788